Calculated enthalpies of isomers of C5H9NOS (gas phase, 298.15 K, ±0.008 eV):

isomer,enthalpy above the lowest of these (eV)
C/N=C(\S)C[C@@H]1CO1,0.000
C/N=C(/S)C[C@@H]1CO1,0.204